Bond dissociation enthalpies of CCCC(O)CCN (computed, gas phase, 298.15 K, ±1.9 kJ/mol):

| bond | radicals formed | bond dissociation enthalpy (kJ/mol) |
| --- | --- | --- |
| O-H | CCCC([O])CCN + hydrogen atom, [H] | 454 |
| C-H | [CH2]CCC(O)CCN + hydrogen atom, [H] | 424 |
| C-H | CCCC(O)[CH]CN + hydrogen atom, [H] | 423 |
| C-H | CC[CH]C(O)CCN + hydrogen atom, [H] | 421 |
| N-H | CCCC(O)CC[NH] + hydrogen atom, [H] | 420 |
| C-O | CCC[CH]CCN + hydroxyl radical, [OH] | 414 |
| C-H | C[CH]CC(O)CCN + hydrogen atom, [H] | 414 |
| C-H | CCCC(O)C[CH]N + hydrogen atom, [H] | 395 |
| C-H | CCC[C](O)CCN + hydrogen atom, [H] | 387 |
| C-C | CCC[CH]O + [CH2]CN | 377 |
| C-C | ethyl radical, [CH2]C + [CH2]C(O)CCN | 375 |
| C-C | methyl radical, [CH3] + [CH2]CC(O)CCN | 374 |
| C-N | [CH2]CC(O)CCC + amino radical, [NH2] | 368 |
| C-C | [CH2]C(O)CCC + [CH2]N | 359 |
| C-C | [CH2]CC + NCC[CH]O | 354 |